## Calculated molecules in contact (isolated molecules, best geometry found, against the relaxed molecules far apart, ±0.1 kcal/mol)

pair: binding energy (kcal/mol) | closest contact
CCC(C)(C)O with Oc1ccccc1: 9.4 | O···H 1.82 Å